Calculated enthalpies of homolysis (isolated molecules, 298.15 K, ±0.4 kcal/mol)

CCCOC(C)=O

bond: radicals formed | enthalpy of homolysis (kcal/mol)
C-C: methyl radical, [CH3] + [CH2]COC(C)=O | 90.8
C-C: ethyl radical, [CH2]C + [CH2]OC(C)=O | 89.1
C-O: [CH2]CC + CC([O])=O | 89.3
C-O: CCC[O] + acetyl radical, C[C]=O | 99.9
C-C: CCCO[C]=O + methyl radical, [CH3] | 93.9
C-H: [CH2]CCOC(C)=O + hydrogen atom, [H] | 101.8
C-H: C[CH]COC(C)=O + hydrogen atom, [H] | 99.5
C-H: CC[CH]OC(C)=O + hydrogen atom, [H] | 98.2
C-H: [CH2]C(=O)OCCC + hydrogen atom, [H] | 98.7

CCCP(C)C

C-C: methyl radical, [CH3] + [CH2]CP(C)C | 87.9
C-C: ethyl radical, [CH2]C + [CH2]P(C)C | 83.3
C-P: [CH2]CC + C[P]C | 72.5
C-P: CCC[P]C + methyl radical, [CH3] | 74.2
C-H: [CH2]CCP(C)C + hydrogen atom, [H] | 101.5
C-H: C[CH]CP(C)C + hydrogen atom, [H] | 97.0
C-H: CC[CH]P(C)C + hydrogen atom, [H] | 95.7
C-H: [CH2]P(C)CCC + hydrogen atom, [H] | 97.3

CCCS(C)(=O)=O

C-C: methyl radical, [CH3] + [CH2]CS(C)(=O)=O | 88.9
C-C: ethyl radical, [CH2]C + [CH2]S(C)(=O)=O | 92.3
C-S: [CH2]CC + C[S](=O)=O | 72.3
C-S: CCC[S](=O)=O + methyl radical, [CH3] | 71.4
C-H: [CH2]CCS(C)(=O)=O + hydrogen atom, [H] | 101.8
C-H: C[CH]CS(C)(=O)=O + hydrogen atom, [H] | 97.1
C-H: CC[CH]S(C)(=O)=O + hydrogen atom, [H] | 100.6
C-H: [CH2]S(=O)(=O)CCC + hydrogen atom, [H] | 104.6